Calculated reaction enthalpies from bond strengths (isolated molecules, 298.15 K, bond dissociation enthalpies in kJ/mol, machine-learned potential, ±2 kJ/mol)

COc1csc(N(C)C)n1 + hydrogen fluoride (F) -> fluoromethane (CF) + CN(C)c1nc(O)cs1: ΔH 9.1 kJ/mol
  broken: C-O in COc1csc(N(C)C)n1 229.4, F-H in hydrogen fluoride (F) 570.3
  formed: C-F in fluoromethane (CF) 461.5, O-H in CN(C)c1nc(O)cs1 329.1

COc1nc(Br)cs1 + chloromethane (CCl) -> methane (C) + COc1nc(Br)c(Cl)s1: ΔH 0.6 kJ/mol
  broken: H-C in COc1nc(Br)cs1 502.3, C-Cl in chloromethane (CCl) 349.7
  formed: H-C in methane (C) 438.0, C-Cl in COc1nc(Br)c(Cl)s1 413.4

COc1nc(C(=O)O)cs1 + water (O) -> hydrogen peroxide (OO) + COc1nc(C=O)cs1: ΔH 362.4 kJ/mol
  broken: O-C in COc1nc(C(=O)O)cs1 460.5, O-H in water (O) 496.4
  formed: O-O in hydrogen peroxide (OO) 209.5, C-H in COc1nc(C=O)cs1 385.0

COc1nc(C)cs1 + ammonia (N) -> COc1nc(N)cs1 + methane (C): ΔH 11.4 kJ/mol
  broken: C-C in COc1nc(C)cs1 447.5, N-H in ammonia (N) 448.6
  formed: C-N in COc1nc(N)cs1 446.7, C-H in methane (C) 438.0

COc1nc(N)cs1 + hydrogen ([H][H]) -> methanol (CO) + Nc1cscn1: ΔH -35.1 kJ/mol
  broken: O-C in COc1nc(N)cs1 436.6, H-H in hydrogen ([H][H]) 435.4
  formed: O-H in methanol (CO) 438.1, C-H in Nc1cscn1 469.0